Computed electron affinities of radicals (gas phase, 298.15 K, ±0.019 eV)

{"radical": "C[CH]C(=O)C=CCl", "anion": "C[CH-]C(=O)C=CCl", "electron_affinity_ev": 2.102}